**Bond dissociation enthalpies (computed, gas phase, 298.15 K, ±0.02 eV)**

COC(C)=NC[SiH3]:

| bond | radicals formed | bond dissociation enthalpy (eV) |
| --- | --- | --- |
| C-H | [CH2]OC(C)=NC[SiH3] + [H] | 4.288 |
| C-O | C[O] + C[C]=NC[SiH3] | 4.172 |
| C-C | CO[C]=NC[SiH3] + [CH3] | 4.143 |
| C-H | [CH2]C(=NC[SiH3])OC + [H] | 4.125 |
| Si-H | COC(C)=NC[SiH2] + [H] | 4.001 |
| C-H | COC(C)=N[CH][SiH3] + [H] | 3.775 |
| C-N | COC(C)=[N] + [CH2][SiH3] | 3.291 |
| C-Si | [CH2]N=C(C)OC + [SiH3] | 3.194 |
| C-O | [CH3] + CC([O])=NC[SiH3] | 2.963 |

COC(CN)=NCF:

| bond | radicals formed | bond dissociation enthalpy (eV) |
| --- | --- | --- |
| C-F | [CH2]N=C(CN)OC + [F] | 4.563 |
| N-H | COC(C[NH])=NCF + [H] | 4.389 |
| C-H | [CH2]OC(CN)=NCF + [H] | 4.345 |
| C-O | C[O] + NC[C]=NCF | 4.174 |
| C-H | COC(CN)=N[CH]F + [H] | 3.864 |
| C-C | CO[C]=NCF + [CH2]N | 3.808 |
| C-N | COC(=[N])CN + [CH2]F | 3.644 |
| C-H | COC([CH]N)=NCF + [H] | 3.486 |
| C-N | [CH2]C(=NCF)OC + [NH2] | 3.439 |
| C-O | [CH3] + NCC([O])=NCF | 3.137 |

COCN=C(C)OC:

| bond | radicals formed | bond dissociation enthalpy (eV) |
| --- | --- | --- |
| C-H | [CH2]OC(C)=NCOC + [H] | 4.301 |
| C-H | [CH2]OCN=C(C)OC + [H] | 4.194 |
| C-O | C[C]=NCOC + C[O] | 4.189 |
| C-H | [CH2]C(=NCOC)OC + [H] | 4.148 |
| C-C | CO[C]=NCOC + [CH3] | 4.135 |
| C-H | CO[CH]N=C(C)OC + [H] | 3.618 |
| C-O | [CH3] + COC(C)=NC[O] | 3.581 |
| C-N | [CH2]OC + COC(C)=[N] | 3.437 |
| C-O | C[O] + [CH2]N=C(C)OC | 3.344 |
| C-O | COCN=C(C)[O] + [CH3] | 3.126 |

C[Si](C)(C)C(O)CF:

| bond | radicals formed | bond dissociation enthalpy (eV) |
| --- | --- | --- |
| C-F | [CH2]C(O)[Si](C)(C)C + [F] | 4.838 |
| C-H | [CH2][Si](C)(C)C(O)CF + [H] | 4.390 |
| C-H | C[Si](C)(C)C(O)[CH]F + [H] | 4.341 |
| O-H | C[Si](C)(C)C([O])CF + [H] | 4.208 |
| C-Si | [CH3] + C[Si](C)C(O)CF | 4.036 |
| C-H | C[Si](C)(C)[C](O)CF + [H] | 3.885 |
| C-O | C[Si](C)(C)[CH]CF + [OH] | 3.877 |
| C-C | C[Si](C)(C)[CH]O + [CH2]F | 3.665 |
| C-Si | C[Si](C)C + O[CH]CF | 3.606 |

BrCC=CCC1CC1:

| bond | radicals formed | bond dissociation enthalpy (eV) |
| --- | --- | --- |
| C-H | BrCC=[C]CC1CC1 + [H] | 4.733 |
| C-H | BrCC=CCC1[CH]C1 + [H] | 4.719 |
| C-H | BrC[C]=CCC1CC1 + [H] | 4.665 |
| C-H | BrCC=CC[C]1CC1 + [H] | 4.625 |
| C-C | [CH2]Br + [CH]=CCC1CC1 | 4.400 |
| C-C | [CH]=CCBr + [CH2]C1CC1 | 4.304 |
| C-H | Br[CH]C=CCC1CC1 + [H] | 3.718 |
| C-C | [CH2]C=CCBr + [CH]1CC1 | 3.609 |
| C-H | BrCC=C[CH]C1CC1 + [H] | 3.579 |
| C-Br | [Br] + [CH2]C=CCC1CC1 | 2.459 |

C#CCC=CCC(C)=O:

| bond | radicals formed | bond dissociation enthalpy (eV) |
| --- | --- | --- |
| C-H | [C]#CCC=CCC(C)=O + [H] | 5.791 |
| C-C | [C]#C + [CH2]C=CCC(C)=O | 4.767 |
| C-H | C#CC[C]=CCC(C)=O + [H] | 4.762 |
| C-H | C#CCC=[C]CC(C)=O + [H] | 4.731 |
| C-H | C#CCC=CCC([CH2])=O + [H] | 4.178 |
| C-C | [CH]=CCC#C + [CH2]C(C)=O | 4.145 |
| C-C | C#C[CH2] + [CH]=CCC(C)=O | 3.879 |
| C-C | C#CCC=CC[C]=O + [CH3] | 3.650 |
| C-H | C#CCC=C[CH]C(C)=O + [H] | 3.494 |
| C-H | C#C[CH]C=CCC(C)=O + [H] | 3.416 |
| C-C | C#CCC=C[CH2] + C[C]=O | 2.972 |